Conformers, computed (isolated molecules, atoms numbered as in the SMILES, hydrogens last, ±0.4 kJ/mol)

**CS(=O)(=O)C1(S(C)(=O)=O)O[C@@H]([N+](=O)[O-])C[C@H](F)[C@]1(N)S(C)(=O)=O**

conformer	shape	ΔE (kJ/mol)
1	C1-S2-C5-S6 -31°; S2-C5-S6-C7 -142°; O10-C11-N12-O13 19°; C16-C18-N19-H34 -172°; C16-C18-S20-C21 -30°; S2 on C5 axial; S6 on C5 equatorial; N12 on C11 equatorial; F17 on C16 axial; N19 on C18 axial; S20 on C18 equatorial; hydrogen bond N19-H···O9 2.06 Å	0.00
2	C1-S2-C5-S6 72°; S2-C5-S6-C7 57°; O10-C11-N12-O13 -30°; C16-C18-N19-H34 170°; C16-C18-S20-C21 -68°; hydrogen bond N19-H···O9 1.92 Å	1.25
3	C1-S2-C5-S6 63°; S2-C5-S6-C7 -148°; O10-C11-N12-O13 21°; C16-C18-N19-H34 -173°; C16-C18-S20-C21 172°; hydrogen bond N19-H···O8 2.03 Å	2.58
4	C1-S2-C5-S6 -39°; S2-C5-S6-C7 -151°; O10-C11-N12-O13 -159°; C16-C18-N19-H34 -48°; C16-C18-S20-C21 84°; hydrogen bond N19-H···O8 2.10 Å	16.64

**CS(=O)(=O)[C@@]1(N)[C@@H](OC(F)(F)F)CCC[C@@H]1[N+](=O)[O-]**

conformer	shape	ΔE (kJ/mol)
1	C1-S2-C5-N6 166°; S2-C5-N6-H23 -66°; C5-C7-O8-C9 -163°; C7-O8-C9-F10 162°; C15-C16-N17-O18 122°; S2 on C5 equatorial; N6 on C5 axial; O8 on C7 axial; N17 on C16 equatorial; hydrogen bond N6-H···O19 2.23 Å	0.00
2	C1-S2-C5-N6 -54°; S2-C5-N6-H23 173°; C5-C7-O8-C9 -126°; C7-O8-C9-F10 61°; C15-C16-N17-O18 -82°; S2 on C5 axial; N6 on C5 equatorial; O8 on C7 equatorial; N17 on C16 axial	7.88
3	C1-S2-C5-N6 33°; S2-C5-N6-H23 55°; C5-C7-O8-C9 -156°; C7-O8-C9-F10 48°; C15-C16-N17-O18 86°; S2 on C5 equatorial; N6 on C5 axial; O8 on C7 axial; N17 on C16 equatorial; hydrogen bond N6-H···O19 2.12 Å	11.48